Conformers of CC[C@@H]1C=C(O)C1 (computed, gas phase, atoms numbered as in the SMILES, hydrogens last, machine-learned potential, ±0.004 eV):

| conformer | shape | ΔE (eV) |
| --- | --- | --- |
| 1 | C1-C2-C3-C4 173°; C4-C5-O6-H15 1° | 0.000 |
| 2 | C1-C2-C3-C4 173°; C4-C5-O6-H15 -179° | 0.035 |
| 3 | C1-C2-C3-C4 -70°; C4-C5-O6-H15 -179° | 0.036 |
| 4 | C1-C2-C3-C4 44°; C4-C5-O6-H15 0° | 0.044 |
| 5 | C1-C2-C3-C4 45°; C4-C5-O6-H15 -179° | 0.079 |

17
CC[C@@H]1C=C(O)C1 conformer 1, 0.000 eV
C 0.71 -1.83 -1.31
C 0.38 -1.30 0.07
C 0.55 0.20 0.17
C 0.08 0.87 1.46
C -0.85 1.58 0.81
O -1.79 2.50 1.12
C -0.55 1.05 -0.56
H 1.75 -1.61 -1.58
H 0.58 -2.91 -1.37
H 0.07 -1.38 -2.07
H 1.02 -1.79 0.82
H -0.65 -1.56 0.34
H 1.56 0.48 -0.13
H 0.40 0.78 2.49
H -1.75 2.67 2.06
H -0.17 1.78 -1.28
H -1.34 0.46 -1.02

17
CC[C@@H]1C=C(O)C1 conformer 2, 0.035 eV
C 0.34 1.75 1.50
C 0.10 1.38 0.04
C 0.60 -0.02 -0.28
C 0.26 -0.57 -1.65
C -0.46 -1.57 -1.14
O -1.15 -2.59 -1.69
C -0.26 -1.19 0.31
H -0.16 1.05 2.17
H 1.40 1.74 1.73
H -0.04 2.75 1.72
H 0.59 2.10 -0.61
H -0.97 1.42 -0.19
H 1.66 -0.11 -0.01
H 0.52 -0.27 -2.66
H -1.57 -3.10 -1.00
H -1.15 -0.87 0.84
H 0.29 -1.92 0.91

17
CC[C@@H]1C=C(O)C1 conformer 3, 0.036 eV
C -1.34 1.32 -1.50
C -0.64 0.00 -1.18
C -0.44 -0.19 0.31
C 0.57 0.71 1.00
C 1.35 -0.33 1.33
O 2.52 -0.42 1.99
C 0.48 -1.39 0.72
H -0.77 2.16 -1.12
H -1.47 1.45 -2.57
H -2.33 1.35 -1.04
H 0.34 -0.02 -1.66
H -1.22 -0.83 -1.58
H -1.41 -0.23 0.82
H 0.63 1.78 1.15
H 2.79 -1.34 2.02
H 0.03 -2.09 1.42
H 0.90 -1.93 -0.13

17
CC[C@@H]1C=C(O)C1 conformer 4, 0.044 eV
C 1.14 0.36 -1.54
C 0.31 1.35 -0.74
C -0.41 0.75 0.46
C 0.36 -0.21 1.35
C -0.49 -1.22 1.09
O -0.65 -2.51 1.46
C -1.39 -0.44 0.18
H 1.59 0.85 -2.40
H 1.94 -0.06 -0.93
H 0.53 -0.47 -1.90
H -0.44 1.82 -1.39
H 0.96 2.16 -0.38
H -0.91 1.55 1.02
H 1.24 -0.11 1.96
H 0.06 -2.74 2.07
H -1.42 -0.78 -0.86
H -2.41 -0.30 0.54